Enthalpies of isomers of C5H9NO3S (computed, isolated molecules, 298.15 K, from a machine-learned potential, ±0.8 kJ/mol):

isomer	enthalpy above the lowest of these (kJ/mol)
C/N=C(\CC=O)S(C)(=O)=O	0.0
C/N=C(/CC=O)S(C)(=O)=O	6.2